Computed reaction energies (isolated molecules, 298.15 K, ±3 kJ/mol)

reaction: type | heat of reaction (kJ/mol)
Cc1cccc(N(C)C)c1CN + O[N+](=O)[O-] = Cc1cc([N+](=O)[O-])cc(N(C)C)c1CN + O: nitration of the aromatic ring with nitric acid | -133.9
Cc1cccc(N(C)C)c1CN + ClCl = Cc1cccc(N(C)C)c1C(N)Cl + Cl: chlorination of a saturated carbon | -147.9
Cc1cccc(N(C)C)c1CN + C = CN + Cc1cccc(N(C)C)c1C: exchange of groups with methane | 13.1
Cc1cccc(N(C)C)c1CN + O[N+](=O)[O-] = Cc1ccc([N+](=O)[O-])c(N(C)C)c1CN + O: nitration of the aromatic ring with nitric acid | -110.7
Cc1cccc(N)c1F + ClCl = Cc1c(Cl)ccc(N)c1F + Cl: chlorination of the aromatic ring | -120.8
Cc1cccc(N)c1F + O[N+](=O)[O-] = Cc1cc([N+](=O)[O-])cc(N)c1F + O: nitration of the aromatic ring with nitric acid | -130.1
Cc1cccc(N)c1F + ClCl = Nc1cccc(CCl)c1F + Cl: chlorination of a saturated carbon | -110.4
Cc1cccc(N)c1F + O[N+](=O)[O-] = Cc1ccc([N+](=O)[O-])c(N)c1F + O: nitration of the aromatic ring with nitric acid | -134.3
Cc1cccc([N+](=O)[O-])c1C + ClCl = Cc1c(Cl)ccc([N+](=O)[O-])c1C + Cl: chlorination of the aromatic ring | -117.5
Cc1cccc([N+](=O)[O-])c1C + ClCl = Cc1cccc([N+](=O)[O-])c1CCl + Cl: chlorination of a saturated carbon | -106.5
Cc1cccc([N+](=O)[O-])c1C + ClCl = Cc1ccc(Cl)c([N+](=O)[O-])c1C + Cl: chlorination of the aromatic ring | -106.2
Cc1cccc([N+](=O)[O-])c1C + ClCl = Cc1c(CCl)cccc1[N+](=O)[O-] + Cl: chlorination of a saturated carbon | -110.7
FC(F)(F)c1c(Br)cccc1-c1ccccc1 + Cl = FC(F)(F)c1c(Cl)cccc1-c1ccccc1 + Br: exchange of bromine for chlorine | 2.7
FC(F)(F)c1c(Br)cccc1-c1ccccc1 + O[N+](=O)[O-] = O=[N+]([O-])c1cc(Br)c(C(F)(F)F)c(-c2ccccc2)c1 + O: nitration of the aromatic ring with nitric acid | -116.0
FC(F)(F)c1c(Br)cccc1-c1ccccc1 + C = Cc1c(Br)cccc1-c1ccccc1 + FC(F)F: exchange of groups with methane | -15.0
FC(F)(F)c1c(Br)cccc1-c1ccccc1 + O[N+](=O)[O-] = O=[N+]([O-])c1ccc(Br)c(C(F)(F)F)c1-c1ccccc1 + O: nitration of the aromatic ring with nitric acid | -99.2
FC(F)(F)c1cccc(S)c1Br + O[N+](=O)[O-] = O=[N+]([O-])c1ccc(S)c(Br)c1C(F)(F)F + O: nitration of the aromatic ring with nitric acid | -74.6
FC(F)(F)c1cccc(S)c1Br + C = Cc1cccc(S)c1Br + FC(F)F: exchange of groups with methane | 1.7
FC(F)(F)c1cccc(S)c1Br + O[N+](=O)[O-] = O=[N+]([O-])c1cc(S)c(Br)c(C(F)(F)F)c1 + O: nitration of the aromatic ring with nitric acid | -114.5
FC(F)(F)c1cccc(S)c1Br + Cl = FC(F)(F)c1cccc(S)c1Cl + Br: exchange of bromine for chlorine | 2.1
Fc1cccc(-c2ccccc2)c1F + ClCl = Fc1cc(Cl)cc(-c2ccccc2)c1F + Cl: chlorination of the aromatic ring | -117.1
Fc1cccc(-c2ccccc2)c1F + O[N+](=O)[O-] = O=[N+]([O-])c1ccc(-c2cccc(F)c2F)cc1 + O: nitration of the aromatic ring with nitric acid | -126.2
Fc1cccc(-c2ccccc2)c1F + ClCl = Fc1cccc(-c2ccccc2Cl)c1F + Cl: chlorination of the aromatic ring | -116.2
Fc1cccc(-c2ccccc2)c1F + O[N+](=O)[O-] = O=[N+]([O-])c1ccc(-c2ccccc2)c(F)c1F + O: nitration of the aromatic ring with nitric acid | -93.8